## Bond strengths of C=CS(=O)(=O)CCO, computed (gas phase, 298.15 K, machine-learned potential, ±0.02 eV)

bond: radicals formed; bond dissociation enthalpy (eV)
C-S: [CH]=C + O=[S](=O)CCO; 3.482
C-S: C=C[S](=O)=O + [CH2]CO; 3.207
C-C: [CH2]S(=O)(=O)C=C + [CH2]O; 3.962
C-O: [CH2]CS(=O)(=O)C=C + [OH]; 4.132
C-H: [CH]=CS(=O)(=O)CCO + [H]; 4.822
C-H: C=[C]S(=O)(=O)CCO + [H]; 4.835
C-H: C=CS(=O)(=O)[CH]CO + [H]; 4.419
C-H: C=CS(=O)(=O)C[CH]O + [H]; 4.028
O-H: C=CS(=O)(=O)CC[O] + [H]; 4.670